**Vibrations of CC(C)NCc1c(OC(F)(F)F)cc(O)nc1CNC(C)(C)C, C15H24F3N3O2, computed (isolated molecules, harmonic)**

Vibrational wavenumbers, cm⁻¹: 17, 18, 29, 32, 37, 48, 70, 77, 108, 116, 131, 148, 185, 212, 218, 227, 228, 244, 263, 271, 273, 282, 313, 327, 343, 347, 348, 386, 412, 432, 435, 447, 451, 479, 501, 506, 524, 556, 568, 607, 624, 656, 695, 703, 731, 753, 788, 801, 808, 820, 852, 878, 890, 928, 933, 942, 956, 960, 967, 970, 998, 1005, 1041, 1050, 1078, 1097, 1101, 1125, 1171, 1182, 1190, 1209, 1217, 1222, 1226, 1244, 1254, 1258, 1274, 1277, 1300, 1305, 1327, 1352, 1367, 1379, 1393, 1399, 1400, 1413, 1417, 1419, 1425, 1480, 1482, 1486, 1489, 1491, 1493, 1496, 1502, 1508, 1512, 1517, 1520, 1522, 1525, 1527, 1544, 1652, 1660, 2935, 2996, 3017, 3027, 3030, 3033, 3036, 3037, 3098, 3101, 3102, 3106, 3108, 3112, 3114, 3115, 3119, 3122, 3122, 3125, 3255, 3487, 3498, 3790
Zero-point energy: 245.7 kcal/mol
Entropy at 298.15 K (vibrations below 60 cm^-1 counted as 60): 689.5 J/(mol K)
Rotational constants (GHz): 0.300, 0.159, 0.118